Computed deprotonation enthalpies of CNc1cc(C)on1 (isolated molecules, 298.15 K, from a machine-learned potential, ±1.9 kJ/mol)

ion formed	atom	deprotonation enthalpy (kJ/mol)
C[N-]c1cc(C)on1	N	1522.7